## Electron affinities of radicals (computed, isolated molecules, 298.15 K, ±0.02 eV)

radical,anion,electron affinity (eV)
CC#CN(C(C)=O)C([O])=O,CC#CN(C(C)=O)C(=O)[O-],4.189